Computed geometry (isolated molecules, Å, at the energy minimum)

15
C6H6O3
C -0.484 -0.409 -1.861
H -0.503 -3.059 0.001
H 1.805 2.659 1.191
C -0.322 0.385 0.485
C 0.911 1.023 1.098
H -1.164 0.902 0.962
C -0.386 0.602 -1.001
O 1.012 2.324 0.753
C -0.469 -1.998 -0.184
O 1.698 0.478 1.823
O -0.542 -1.730 -1.523
H -0.352 1.607 -1.391
H -0.300 -1.422 1.799
H -0.536 -0.278 -2.930
C -0.369 -1.084 0.777

Structure: O=C(O)C1C=COC=C1

14
C6H6O2
C 0.820 1.518 -0.481
H 1.081 -1.890 -0.177
H 0.162 0.564 -2.199
C -0.633 -0.500 -0.395
H 1.394 2.283 -0.979
C 0.058 -1.840 -0.595
H 0.068 1.082 2.637
C -0.664 -0.158 1.068
H -1.640 -0.606 -0.802
O -0.437 -2.781 -1.161
C 0.061 0.831 1.589
H -1.279 -0.742 1.737
C 0.138 0.569 -1.119
O 0.869 1.671 0.876

Structure: O=CC1C=COC=C1

15
C5H8OSi
H -2.020 -0.656 -1.199
C 1.093 -1.463 0.707
H 2.375 0.093 -1.831
C 0.773 0.870 -0.663
H -2.927 0.245 0.846
H -2.342 1.722 -0.965
H -0.327 -0.882 2.094
H 0.763 1.807 -1.202
O 1.823 -1.273 -0.439
H 1.372 -2.381 1.199
C 0.168 -0.624 1.169
C 1.668 -0.045 -1.029
Si -1.971 0.478 -0.257
H -0.226 1.480 1.130
C -0.222 0.630 0.438

Structure: [SiH3]C1C=COC=C1

16
C6H9Br
Br 0.104 2.853 -0.371
C -0.638 0.650 1.246
H 0.189 -0.783 2.515
H -1.075 1.211 2.061
H 1.611 0.297 -0.806
C -0.486 0.162 -1.211
H 1.158 -1.147 -1.698
H -0.474 0.654 -2.181
C 0.765 -1.252 0.424
C 0.853 -0.484 -0.890
H 1.760 -1.536 0.768
H -1.262 -0.611 -1.241
H -1.918 1.472 -0.252
C 0.083 -0.449 1.491
H 0.218 -2.189 0.276
C -0.887 1.152 -0.132

Structure: Br[C@@H]1C=CCCC1

18
C8H10
H -2.866 0.582 -0.366
H -1.753 0.622 -1.711
H -1.091 2.434 -0.252
C 0.776 -0.332 0.646
H -0.055 -2.377 0.413
C -0.275 -1.335 0.226
C -1.424 -0.986 -0.355
H 0.714 -0.207 1.733
C 2.119 -0.833 0.346
C -0.933 1.421 0.120
H -2.119 -1.764 -0.646
C -1.818 0.436 -0.634
H 0.801 0.959 -1.068
C 0.532 1.030 -0.012
H -1.210 1.421 1.177
C 3.223 -1.242 0.083
H 4.195 -1.603 -0.142
H 1.185 1.774 0.442

Structure: C#C[C@@H]1C=CCCC1